Relaxed molecules: calculated positions (Å); atoms in no particular order

atom x y z
O1 -0.420 -1.245 -2.456
C2 -0.037 -0.176 2.374
C3 -0.187 1.139 -1.963
H4 -1.028 2.948 1.641
H5 0.425 -3.248 -1.031
H6 -0.304 -1.131 1.934
H7 1.775 -3.670 -2.119
C8 -0.417 0.847 0.236
H9 0.643 2.542 2.085
H10 0.103 -3.719 -2.726
H11 1.056 -0.102 2.427
O12 -0.498 -0.375 -0.332
H13 -0.693 2.202 3.206
C14 -0.404 2.221 2.158
H15 -0.040 1.556 -2.943
C16 -0.366 -0.181 -1.695
C17 0.792 -3.203 -2.057
C18 -0.223 1.819 -0.711
H19 -0.443 -0.130 3.382
H20 -0.122 2.874 -0.535
O21 1.006 -1.875 -2.471
N22 -0.617 0.906 1.594

Bonds of each atom but hydrogen, with their lengths:
O1: C16 1.309, O21 1.559
C2: H6 1.085, H11 1.097, H19 1.088, N22 1.454
C3: H15 1.075, C16 1.359, C18 1.425
C8: O12 1.350, C18 1.371, N22 1.374
O12: C8 1.350, C16 1.383
C14: H4 1.089, H9 1.098, H13 1.087, N22 1.447
C16: O1 1.309, C3 1.359, O12 1.383
C17: H5 1.091, H7 1.090, H10 1.090, O21 1.407
C18: C3 1.425, C8 1.371, H20 1.074
O21: O1 1.559, C17 1.407
N22: C2 1.454, C8 1.374, C14 1.447

Aromatic bonds: C3:C16, C3:C18, C8:O12, C8:C18, O12:C16

SMILES: COOc1ccc(N(C)C)o1

Atoms in the order of the SMILES: C17, O21, O1, C16, C3, C18, C8, N22, C2, C14, O12

atom x y z
H1 0.738 0.943 1.384
C2 1.657 -1.815 1.132
H3 -1.701 2.440 0.026
H4 0.632 -2.155 1.002
P5 -1.022 0.118 -0.057
H6 0.952 1.546 -0.269
H7 -2.179 -0.120 -2.108
O8 1.752 -1.003 -1.339
C9 -2.017 1.510 0.496
H10 1.833 -1.449 2.138
C11 -1.148 0.113 -1.844
H12 2.375 -2.591 0.878
H13 -0.877 1.082 -2.262
H14 -3.057 1.312 0.239
O15 3.207 0.116 0.328
C16 0.675 0.675 0.329
H17 -1.938 1.600 1.577
H18 -0.484 -0.650 -2.240
O19 -1.359 -1.162 0.597
S20 1.962 -0.510 -0.007

Bonds of each atom but hydrogen, with their lengths:
C2: H4 1.088, H10 1.085, H12 1.087, S20 1.759
P5: C9 1.798, C11 1.791, C16 1.827, O19 1.476
O8: S20 1.436
C9: H3 1.089, P5 1.798, H14 1.089, H17 1.088
C11: P5 1.791, H7 1.089, H13 1.090, H18 1.086
O15: S20 1.433
C16: H1 1.090, P5 1.827, H6 1.092, S20 1.781
O19: P5 1.476
S20: C2 1.759, O8 1.436, O15 1.433, C16 1.781

Double bonds: P5=O19, O8=S20, O15=S20

SMILES: CP(C)(=O)CS(C)(=O)=O

Atoms in the order of the SMILES: C11, P5, C9, O19, C16, S20, C2, O8, O15